**Geometry (calculated, gas phase, Å, at the energy minimum)**

**CN(C(F)F)[C@]1(OCc2ccccc2)CCC[C@H]2CCCCC[C@@H]21, C20H29F2NO**

Rotational constants (GHz): 0.359, 0.184, 0.144

53
C20H29F2NO
C -0.8039 -1.0847 1.4701
N -0.3822 -1.4953 0.1382
C -0.5519 -2.8350 -0.1479
F 0.1094 -3.6319 0.7560
F -1.8642 -3.2447 -0.0254
C 0.1087 -0.5170 -0.8105
O -0.9282 0.3769 -1.2318
C -2.1565 -0.2051 -1.6440
C -3.2415 0.0365 -0.6270
C -4.1211 -0.9764 -0.2596
C -5.1205 -0.7375 0.6798
C -5.2431 0.5175 1.2626
C -4.3664 1.5363 0.8981
C -3.3741 1.2975 -0.0437
C 0.7282 -1.1700 -2.0546
C 2.0267 -1.9221 -1.7721
C 3.0312 -1.0452 -1.0340
C 2.4139 -0.3965 0.2048
C 3.4600 0.4113 0.9807
C 3.7561 1.8153 0.4441
C 2.8445 2.8870 1.0389
C 1.3790 2.8157 0.6228
C 0.7052 1.4557 0.8106
C 1.1908 0.4266 -0.2215
H -1.4278 -1.8671 1.8931
H 0.0480 -0.9249 2.1306
H -1.3985 -0.1766 1.4156
H -0.2247 -3.1068 -1.1404
H -2.4216 0.2680 -2.5916
H -2.0572 -1.2765 -1.8238
H -4.0106 -1.9621 -0.6907
H -5.7918 -1.5354 0.9640
H -6.0128 0.7017 1.9985
H -4.4586 2.5152 1.3477
H -2.6849 2.0835 -0.3225
H 0.0043 -1.8039 -2.5692
H 0.9308 -0.3408 -2.7331
H 2.4496 -2.2714 -2.7154
H 1.8366 -2.8104 -1.1674
H 3.3951 -0.2579 -1.7022
H 3.8977 -1.6438 -0.7462
H 2.0670 -1.2021 0.8620
H 4.3801 -0.1776 0.9932
H 3.1520 0.5044 2.0249
H 4.7866 2.0743 0.6931
H 3.6970 1.8304 -0.6481
H 3.2303 3.8743 0.7756
H 2.9080 2.8126 2.1289
H 1.2846 3.0998 -0.4295
H 0.8269 3.5661 1.1932
H -0.3673 1.5954 0.6901
H 0.8710 1.1005 1.8296
H 1.4902 1.0165 -1.0945

**CC(C)C[C@H](C)OC(=O)CB(O)O, C8H17BO4**

Rotational constants (GHz): 1.495, 0.329, 0.308

30
C8H17BO4
C -1.0288 -0.0586 -2.6682
C -1.5644 -0.8576 -1.4859
C -2.7119 -1.7564 -1.9295
C -0.4786 -1.7026 -0.8232
C 0.7011 -0.9278 -0.2744
C 1.7217 -1.8150 0.4042
O 0.1545 -0.0005 0.7011
C 0.8535 1.1103 0.9338
O 1.9017 1.3692 0.3743
C 0.2018 2.0026 1.9447
B 1.2342 2.7655 2.8779
O 2.5265 2.9595 2.5250
O 0.7667 3.2564 4.0581
H -0.5874 -0.7254 -3.4124
H -0.2689 0.6630 -2.3698
H -1.8343 0.4928 -3.1529
H -1.9454 -0.1568 -0.7391
H -2.3701 -2.4686 -2.6835
H -3.5214 -1.1719 -2.3660
H -3.1172 -2.3239 -1.0918
H -0.9184 -2.2837 -0.0080
H -0.0896 -2.4217 -1.5511
H 1.1820 -0.3378 -1.0520
H 2.5444 -1.2229 0.7986
H 1.2564 -2.3691 1.2187
H 2.1255 -2.5282 -0.3136
H -0.3322 2.7717 1.3763
H -0.5511 1.4590 2.5093
H 2.6964 2.5519 1.6630
H 1.4533 3.7266 4.5365

**CO/C(CC(F)F)=N\CO, C5H9F2NO2**

Rotational constants (GHz): 1.478, 0.843, 0.583

19
C5H9F2NO2
C -1.7883 -1.2029 1.2929
O -0.7985 -1.2534 0.2697
C -0.0215 -0.1646 0.0340
C -0.2567 1.0756 0.8489
C 0.4959 2.2634 0.3051
F -0.1048 2.7132 -0.8241
F 0.4254 3.2734 1.2174
N 0.8922 -0.2048 -0.8373
C 1.0733 -1.4306 -1.5828
O 2.2579 -1.3675 -2.3334
H -2.1812 -2.2107 1.3668
H -1.3588 -0.9152 2.2507
H -2.5953 -0.5215 1.0285
H 0.0660 0.9110 1.8779
H -1.3136 1.3404 0.8753
H 1.5389 2.0622 0.0837
H 1.1691 -2.2929 -0.9239
H 0.2032 -1.5851 -2.2291
H 2.2968 -0.4899 -2.7202

**N[C@H](CF)CS, C3H8FNS**

Rotational constants (GHz): 7.563, 1.258, 1.148

14
C3H8FNS
N -0.4219 0.0018 1.4649
C -0.2082 -0.2393 0.0486
C 0.7441 -1.4013 -0.1031
F 0.1634 -2.5439 0.4346
C 0.4076 0.9928 -0.5954
S -0.6557 2.4586 -0.5194
H -1.0552 0.7816 1.5875
H -0.8437 -0.8106 1.8944
H -1.1295 -0.4916 -0.4949
H 1.6661 -1.2108 0.4456
H 0.9605 -1.6043 -1.1517
H 1.3080 1.2745 -0.0489
H 0.6775 0.7993 -1.6321
H -1.6129 1.9931 -1.3303

**C=CO[C@H](/C=C/CN)CC(C)=O, C9H15NO2**

Rotational constants (GHz): 0.957, 0.593, 0.418

27
C9H15NO2
C 2.0045 -2.4349 1.8984
C 1.5780 -1.3566 2.5587
O 0.8194 -0.3312 2.0985
C 0.3851 -0.4102 0.7419
C 0.0000 0.9720 0.3267
C 0.3775 1.5246 -0.8254
C -0.0464 2.8861 -1.2736
N 1.1367 3.7007 -1.5476
C -0.8038 -1.3684 0.6276
C -1.0838 -1.6807 -0.8292
C -2.4752 -1.4288 -1.3359
O -0.2000 -2.1045 -1.5427
H 1.7779 -2.6394 0.8636
H 2.6192 -3.1414 2.4325
H 1.8251 -1.1940 3.5980
H 1.1986 -0.7714 0.1114
H -0.6557 1.5079 1.0068
H 1.0468 0.9876 -1.4895
H -0.7234 3.3155 -0.5263
H -0.6051 2.8007 -2.2078
H 1.6473 3.8650 -0.6902
H 0.8688 4.6043 -1.9124
H -1.6736 -0.9317 1.1187
H -0.5601 -2.3064 1.1286
H -3.1976 -1.9729 -0.7262
H -2.7006 -0.3663 -1.2285
H -2.5597 -1.7254 -2.3763

**CC(=O)/C=C/[C@H](O)c1ccc([N+](=O)[O-])cc1, C11H11NO4**

Rotational constants (GHz): 1.056, 0.215, 0.194

27
C11H11NO4
C -1.9029 -3.2719 -1.5514
C -1.2178 -2.4637 -2.6227
O -1.5433 -2.5480 -3.7910
C -0.1218 -1.5407 -2.2404
C 0.3265 -1.3708 -0.9929
C 1.4328 -0.4212 -0.6354
O 2.4972 -1.1126 -0.0022
C 0.9255 0.6396 0.3131
C -0.0048 1.5695 -0.1547
C -0.5129 2.5463 0.6863
C -0.0762 2.5722 2.0030
N -0.6130 3.5983 2.9056
O -0.2262 3.5915 4.0649
O -1.4154 4.3955 2.4425
C 0.8453 1.6642 2.4949
C 1.3483 0.6917 1.6378
H -2.6749 -3.8794 -2.0116
H -1.1866 -3.9145 -1.0401
H -2.3486 -2.6150 -0.8048
H 0.3083 -0.9865 -3.0668
H -0.0954 -1.9255 -0.1620
H 1.7874 0.0707 -1.5471
H 2.8048 -1.7935 -0.6046
H -0.3364 1.5262 -1.1838
H -1.2300 3.2755 0.3450
H 1.1566 1.7254 3.5256
H 2.0736 -0.0233 1.9927